**Conformers, computed (gas phase, atoms numbered as in the SMILES, hydrogens last, machine-learned potential, ±0.4 kJ/mol)**

NN[C@H]1CCCC[C@H](Br)C1:

conformer,shape,energy above the lowest (kJ/mol)
1,H11-N1-N2-C3 89°; N1-N2-C3-C4 159°,0.00
2,H11-N1-N2-C3 -85°; N1-N2-C3-C4 65°,3.48
3,H11-N1-N2-C3 -89°; N1-N2-C3-C4 -75°,5.71
4,H11-N1-N2-C3 87°; N1-N2-C3-C4 63°,5.73
5,H11-N1-N2-C3 155°; N1-N2-C3-C4 172°,9.39

NN[C@H]1CCCC[C@@H](Br)C1:

conformer,shape,energy above the lowest (kJ/mol)
1,H11-N1-N2-C3 -29°; N1-N2-C3-C4 165°,0.00
2,H11-N1-N2-C3 154°; N1-N2-C3-C4 168°,0.23
3,H11-N1-N2-C3 -153°; N1-N2-C3-C4 71°,2.68
4,H11-N1-N2-C3 -85°; N1-N2-C3-C4 171°,2.74
5,H11-N1-N2-C3 -30°; N1-N2-C3-C4 165°,3.87

C[Si](C)(C)[C@H]1CCC[C@H]1S[C@@H]1CC[C@H](Cl)CC1:

conformer,shape,energy above the lowest (kJ/mol)
1,C1-Si2-C5-C6 78°; C8-C9-S10-C11 -79°; C9-S10-C11-C12 -80°; S10 on C11 axial; Cl15 on C14 equatorial,0.00
2,C1-Si2-C5-C6 159°; C8-C9-S10-C11 -174°; C9-S10-C11-C12 -168°; S10 on C11 equatorial; Cl15 on C14 axial,2.92
3,C1-Si2-C5-C6 157°; C8-C9-S10-C11 -145°; C9-S10-C11-C12 72°; S10 on C11 equatorial; Cl15 on C14 axial,7.49
4,C1-Si2-C5-C6 -75°; C8-C9-S10-C11 -64°; C9-S10-C11-C12 83°; S10 on C11 equatorial; Cl15 on C14 axial,11.10
5,C1-Si2-C5-C6 162°; C8-C9-S10-C11 -64°; C9-S10-C11-C12 -144°; S10 on C11 equatorial; Cl15 on C14 axial,11.26